**Bonds broken and formed (computed, isolated molecules, 298.15 K, bond dissociation enthalpies in kJ/mol, from a machine-learned potential, ±2 kJ/mol)**

NC(=O)C1CC(O)CO1 + ClCl (chlorine) → Cl (hydrogen chloride) + NC(=O)C1OCC(O)C1Cl; broken H-C in NC(=O)C1CC(O)CO1 420.4, Cl-Cl in ClCl (chlorine) 242.0; formed H-Cl in Cl (hydrogen chloride) 431.1, C-Cl in NC(=O)C1OCC(O)C1Cl 352.0; ΔH 662.4 - 783.1 = -120.7 kJ/mol

NC(=O)C1COC(C(=O)O)C1 + F (hydrogen fluoride) → NF + O=CC1COC(C(=O)O)C1; broken N-C in NC(=O)C1COC(C(=O)O)C1 421.5, F-H in F (hydrogen fluoride) 570.3; formed N-F in NF 291.8, C-H in O=CC1COC(C(=O)O)C1 377.6; ΔH 991.8 - 669.4 = 322.4 kJ/mol

NC(=O)C1COC(C(=O)OO)C1 + OO (hydrogen peroxide) → NO (hydroxylamine) + O=C(O)C1COC(C(=O)OO)C1; broken N-C in NC(=O)C1COC(C(=O)OO)C1 419.1, O-O in OO (hydrogen peroxide) 209.5; formed N-O in NO (hydroxylamine) 265.9, C-O in O=C(O)C1COC(C(=O)OO)C1 458.3; ΔH 628.6 - 724.2 = -95.6 kJ/mol